**Enthalpies of isomers (computed, isolated molecules, 298.15 K)**

**C11H10OS (±2 kJ/mol)**

| isomer | relative enthalpy (kJ/mol) |
| --- | --- |
| COc1ccc2cccc(S)c2c1 | 36 |
| CSc1cccc2ccc(O)cc12 | 0 |
| C#CCC(=O)c1cccc(SC)c1 | 204 |

**C13H17F3N4O3S (±1.4 kJ/mol)**

| isomer | relative enthalpy (kJ/mol) |
| --- | --- |
| CSc1cc(C[C@]2(NC(C)=O)CO[C@H]2NN)ncc1OC(F)(F)F | 1 |
| CSc1cc(C[C@]2(NC(C)=O)CO[C@@H]2NN)ncc1OC(F)(F)F | 0 |

**C9H15O3P (±2 kJ/mol)**

| isomer | relative enthalpy (kJ/mol) |
| --- | --- |
| CC(=O)CC(=O)/C=C/[C@H](O)P(C)C | 67 |
| CC(=O)CCOC(=O)/C=C/P(C)C | 23 |
| CC(=O)CCC(=O)/C=C(\O)P(C)C | 0 |
| C=C[C@H](O/C=C/C(=O)OC)P(C)C | 124 |
| C=C[C@H](CC(=O)O)O/C=C/P(C)C | 78 |

**C16H15NO (±1.2 kJ/mol)**

| isomer | relative enthalpy (kJ/mol) |
| --- | --- |
| C(/Oc1ccccc1)=C(\c1ccncc1)C1CC1 | 0 |
| C(/Oc1ccccc1)=C(/c1ccncc1)C1CC1 | 0 |

**C9H11N3O3 (±3 kJ/mol)**

| isomer | relative enthalpy (kJ/mol) |
| --- | --- |
| COC(=O)c1ccc(C(C)=O)c(NN)n1 | 75 |
| N#CCOc1cnc(OCCO)cc1N | 137 |
| COC(=O)c1nnc2c(n1)CCOCC2 | 173 |
| CCOc1cccn1[C@H](O)c1nnco1 | 206 |
| COc1cnc2c(c1)NCC[C@H]2[N+](=O)[O-] | 318 |
| CC(=O)Nc1ccc(C(=O)O)cc1NN | 0 |
| O=C(O)/C=C\NCn1ncc2c1CCO2 | 164 |
| COC(=O)O/N=C/c1ccc(NN)cc1 | 254 |
| CCOc1ccc(/C=N/O/C=N\O)nc1 | 405 |
| O=C(Oc1cnncn1)C1CCOCC1 | 167 |
| COCC(=O)c1ccc(NC(C)=O)nn1 | 137 |

**C11H16O2 (±1 kJ/mol)**

| isomer | relative enthalpy (kJ/mol) |
| --- | --- |
| C#CC[C@H](O)/C=C/C(=O)C(C)(C)C | 0 |
| C#CC[C@H](O)/C=C\C(=O)C(C)(C)C | 2 |

**C13H20O (±1 kJ/mol)**

| isomer | relative enthalpy (kJ/mol) |
| --- | --- |
| C=C/C=C(\C(=O)C1CCC1)C(C)(C)C | 0 |
| C=C/C=C(/C(=O)C1CCC1)C(C)(C)C | 15 |

**C18H23NO (±1.3 kJ/mol)**

| isomer | relative enthalpy (kJ/mol) |
| --- | --- |
| CCO[C@]12CC[C@@H]1C[C@H](/C=N/c1ccc3c(c1)CC3)C2 | 81 |
| CCO[C@]12CC[C@H]1C[C@@H](/C=N/c1ccc3c(c1)CC3)C2 | 0 |
| CCO[C@]12CC[C@H]1C[C@H](/C=N\c1ccc3c(c1)CC3)C2 | 2 |